## Geometry (calculated, isolated molecules, Å, at the energy minimum)

### CC(=O)N[C@H]1CCC[C@H](N(C)C/C=N\O)C1, C11H21N3O2

37
C11H21N3O2
C -0.516 2.447 3.243
C 0.211 1.141 3.024
O 0.710 0.521 3.949
N 0.251 0.701 1.743
C 0.989 -0.500 1.372
C 0.276 -1.774 1.825
C -1.016 -2.019 1.054
C -0.778 -2.022 -0.454
C -0.148 -0.701 -0.876
N -0.075 -0.564 -2.336
C 0.953 -1.382 -2.959
C 0.076 0.830 -2.737
C -1.189 1.587 -2.463
N -1.407 2.482 -1.581
O -0.270 2.720 -0.772
C 1.184 -0.503 -0.142
H -0.845 2.912 2.316
H 0.141 3.126 3.781
H -1.385 2.259 3.870
H -0.057 1.321 1.011
H 1.959 -0.454 1.871
H 0.093 -1.713 2.896
H 0.962 -2.611 1.659
H -1.738 -1.236 1.300
H -1.460 -2.965 1.368
H -1.711 -2.163 -1.000
H -0.116 -2.853 -0.714
H -0.840 0.082 -0.553
H 0.853 -2.415 -2.631
H 1.975 -1.045 -2.738
H 0.817 -1.360 -4.040
H 0.930 1.330 -2.269
H 0.236 0.847 -3.816
H -2.060 1.359 -3.063
H -0.538 3.508 -0.293
H 1.860 -1.323 -0.392
H 1.669 0.426 -0.449

Rotational constants (GHz): 0.689, 0.402, 0.292

### CC(=O)N[C@H]1CCC[C@@H](N(C)C/C=N/O)C1, C11H21N3O2

37
C11H21N3O2
C 2.168 -0.404 4.481
C 1.794 0.184 3.142
O 1.264 1.279 3.042
N 2.102 -0.570 2.056
C 1.799 -0.128 0.707
C 2.663 -0.877 -0.292
C 2.329 -0.428 -1.709
C 0.843 -0.568 -2.028
C -0.015 0.195 -1.022
N -1.454 0.038 -1.280
C -1.804 0.151 -2.690
C -2.227 1.028 -0.530
C -3.645 0.586 -0.385
N -4.577 1.305 -0.868
O -5.831 0.724 -0.620
C 0.320 -0.308 0.382
H 2.561 -1.416 4.410
H 2.916 0.238 4.940
H 1.289 -0.401 5.119
H 2.494 -1.485 2.191
H 2.035 0.938 0.667
H 2.470 -1.951 -0.194
H 3.719 -0.711 -0.075
H 2.914 -1.000 -2.430
H 2.623 0.619 -1.827
H 0.670 -0.204 -3.039
H 0.551 -1.622 -2.005
H 0.261 1.264 -1.093
H -1.418 -0.694 -3.253
H -1.431 1.083 -3.142
H -2.888 0.148 -2.782
H -2.204 2.017 -1.009
H -1.800 1.134 0.465
H -3.864 -0.352 0.119
H -6.433 1.351 -1.027
H -0.256 0.208 1.147
H 0.065 -1.371 0.431

Rotational constants (GHz): 0.693, 0.252, 0.193